## Tautomeric equilibria (computed, isolated molecules, 298.15 K, from a machine-learned potential, ±3 kJ/mol)

tautomer A	tautomer B	ΔH (A to B) (kJ/mol)	ΔG (A to B) (kJ/mol)
COC(=O)N1CCC(S(C)(=O)=O)C=C1O	COC(=O)N1CCC(S(C)(=O)=O)CC1=O	-38.0	-40.8